**Conformers (computed, isolated molecules, atoms numbered as in the SMILES, hydrogens last, ±0.1 kcal/mol)**

**N#C[C@H]1OCN(C(=O)Oc2ncc[nH]2)C[C@H]1SCF**

conformer: shape | relative energy (kcal/mol)
1: C5-N6-C7-O8 -159°; N6-C7-O9-C10 179°; C7-O9-C10-N11 177°; C15-C16-S17-C18 -154°; C16-S17-C18-F19 -70°; hydrogen bond N14-H···O8 2.03 Å | 0.00
2: C5-N6-C7-O8 -159°; N6-C7-O9-C10 180°; C7-O9-C10-N11 177°; C15-C16-S17-C18 39°; C16-S17-C18-F19 -76°; hydrogen bond N14-H···O8 2.02 Å | 0.07
3: C5-N6-C7-O8 -159°; N6-C7-O9-C10 178°; C7-O9-C10-N11 176°; C15-C16-S17-C18 -83°; C16-S17-C18-F19 74°; hydrogen bond N14-H···O8 2.02 Å | 0.53
4: C5-N6-C7-O8 20°; N6-C7-O9-C10 -177°; C7-O9-C10-N11 -176°; C15-C16-S17-C18 -73°; C16-S17-C18-F19 78°; hydrogen bond N14-H···O8 2.02 Å | 0.63

**FC(F)c1nc2c(C(F)(F)F)cc(S)cc2o1**

1: F1-C2-C4-N5 -122°; C6-C7-C8-F9 -61°; C12-C13-S14-H20 -1° | 0.00
2: F1-C2-C4-N5 122°; C6-C7-C8-F9 -60°; C12-C13-S14-H20 180° | 0.03

**C[Si](C)(C)C[C@](N)(O)CCl**

1: C1-Si2-C5-C6 -162°; Si2-C5-C6-N7 77°; C5-C6-N7-H22 176°; C5-C6-O8-H24 -171°; C5-C6-C9-Cl10 177° | 0.00
2: C1-Si2-C5-C6 -169°; Si2-C5-C6-N7 -46°; C5-C6-N7-H22 -167°; C5-C6-O8-H24 -65°; C5-C6-C9-Cl10 64° | 1.16
3: C1-Si2-C5-C6 161°; Si2-C5-C6-N7 48°; C5-C6-N7-H22 57°; C5-C6-O8-H24 67°; C5-C6-C9-Cl10 -66° | 1.62
4: C1-Si2-C5-C6 -43°; Si2-C5-C6-N7 -175°; C5-C6-N7-H22 180°; C5-C6-O8-H24 -176°; C5-C6-C9-Cl10 179° | 1.69
5: C1-Si2-C5-C6 80°; Si2-C5-C6-N7 177°; C5-C6-N7-H22 169°; C5-C6-O8-H24 80°; C5-C6-C9-Cl10 -61° | 2.72

**CN[C@H]1CCN[C@@H](Cl)C1**

1: C1-N2-C3-C4 73°; N2 on C3 equatorial; Cl8 on C7 equatorial | 0.00
2: C1-N2-C3-C4 167°; N2 on C3 equatorial; Cl8 on C7 equatorial | 0.03
3: C1-N2-C3-C4 72°; N2 on C3 equatorial; Cl8 on C7 equatorial | 0.68
4: C1-N2-C3-C4 167°; N2 on C3 equatorial; Cl8 on C7 equatorial | 0.74
5: C1-N2-C3-C4 -62°; N2 on C3 equatorial; Cl8 on C7 equatorial | 1.60